# Interaction energies, calculated (gas phase, molecules kept rigid in the shapes that they have in contact, zero with the same shapes far apart, from a machine-learned potential, ±0.1 kcal/mol)

## OCC(O)CO (glycerol) and Br (hydrogen bromide), H···Br

distance (Å): energy (kcal/mol)
2.20: -4.7
2.40: -7.2
2.60: -7.8
2.80: -7.5
3.00: -6.7
3.30: -5.4
3.60: -4.1
4.10: -2.5
4.60: -1.5
5.60: -0.6
6.60: -0.2
8.60: -0.1

## C=C/C=C/C=O and c1cnc[nH]1, O···H

1.57: -3.5
1.77: -7.2
1.97: -8.1
2.17: -7.6
2.37: -6.7
2.67: -5.3
2.97: -4.1
3.47: -2.6
3.97: -1.7
4.97: -0.9
5.97: -0.5
7.97: -0.2

## N#CC=S and C1CO1 (ethylene oxide), C···O

2.53: -3.1
2.73: -5.4
2.93: -5.9
3.13: -5.6
3.33: -5.0
3.63: -4.0
3.93: -3.1
4.43: -2.0
4.93: -1.3
5.93: -0.7
6.93: -0.4
8.93: -0.1